A relaxed molecule: calculated positions (Å); atoms in the order of the SMILES, hydrogens last

atom	x (Å)	y (Å)	z (Å)
C1	-0.850	-1.554	-2.430
C2	-1.482	-0.312	-1.946
C3	-2.468	0.530	-1.922
C4	-1.276	0.898	-1.081
C5	-1.302	0.796	0.435
C6	0.056	0.459	0.988
C7	0.449	-0.870	1.155
C8	1.725	-1.187	1.605
C9	2.636	-0.175	1.892
C10	2.256	1.153	1.733
C11	0.976	1.464	1.284
H12	0.092	-1.323	-2.928
H13	-0.614	-2.212	-1.593
H14	-1.498	-2.083	-3.125
H15	-3.447	0.824	-2.250
H16	-0.605	1.676	-1.445
H17	-1.644	1.742	0.860
H18	-2.024	0.028	0.722
H19	-0.258	-1.662	0.940
H20	2.010	-2.222	1.734
H21	3.629	-0.418	2.243
H22	2.952	1.947	1.961
H23	0.684	2.500	1.167

Bonds of each atom but hydrogen, with their lengths:
C1: C2 1.475, H12 1.090, H13 1.091, H14 1.088
C2: C1 1.475, C3 1.297, C4 1.502
C3: C2 1.297, C4 1.505, H15 1.074
C4: C2 1.502, C3 1.505, C5 1.520, H16 1.090
C5: C4 1.520, C6 1.505, H17 1.092, H18 1.092
C6: C5 1.505, C7 1.396, C11 1.394
C7: C6 1.396, C8 1.390, H19 1.083
C8: C7 1.390, C9 1.392, H20 1.081
C9: C8 1.392, C10 1.390, H21 1.081
C10: C9 1.390, C11 1.392, H22 1.080
C11: C6 1.394, C10 1.392, H23 1.083

Double bond: C2=C3
Aromatic bonds: C6:C7, C6:C11, C7:C8, C8:C9, C9:C10, C10:C11

SMILES: CC1=C[C@H]1Cc1ccccc1